# Enthalpies of homolysis (calculated, gas phase, 298.15 K, some bonds left out, machine-learned potential, ±2 kJ/mol)

## CC(C)c1nccc(C(O)F)c1S(=O)(=O)CN

| bond | radicals formed | enthalpy of homolysis (kJ/mol) |
| --- | --- | --- |
| C-H | CC(C)c1nc[c]c(C(O)F)c1S(=O)(=O)CN + [H] | 476.3 |
| O-H | CC(C)c1nccc(C([O])F)c1S(=O)(=O)CN + [H] | 448.2 |
| C-H | CC(C)c1n[c]cc(C(O)F)c1S(=O)(=O)CN + [H] | 447.9 |
| N-H | CC(C)c1nccc(C(O)F)c1S(=O)(=O)C[NH] + [H] | 436.8 |
| C-F | CC(C)c1nccc([CH]O)c1S(=O)(=O)CN + [F] | 435.5 |
| C-H | [CH2]C(C)c1nccc(C(O)F)c1S(=O)(=O)CN + [H] | 427.5 |
| C-C | CC(C)c1ncc[c]c1S(=O)(=O)CN + O[CH]F | 423.0 |
| C-C | C[CH]C + NCS(=O)(=O)c1[c]nccc1C(O)F | 398.9 |
| C-O | CC(C)c1nccc([CH]F)c1S(=O)(=O)CN + [OH] | 387.4 |
| C-H | C[C](C)c1nccc(C(O)F)c1S(=O)(=O)CN + [H] | 383.1 |
| C-N | [CH2]S(=O)(=O)c1c(C(O)F)ccnc1C(C)C + [NH2] | 378.1 |
| C-H | CC(C)c1nccc(C(O)F)c1S(=O)(=O)[CH]N + [H] | 377.1 |
| C-H | CC(C)c1nccc([C](O)F)c1S(=O)(=O)CN + [H] | 359.7 |
| C-C | [CH3] + C[CH]c1nccc(C(O)F)c1S(=O)(=O)CN | 322.8 |
| C-S | CC(C)c1[c]c(C(O)F)ccn1 + NC[S](=O)=O | 319.8 |
| C-S | CC(C)c1nccc(C(O)F)c1[S](=O)=O + [CH2]N | 277.7 |

## CC(C)c1ncn(C(=O)C(O)C(Br)c2ccc3scnc3c2)n1

| bond | radicals formed | enthalpy of homolysis (kJ/mol) |
| --- | --- | --- |
| C-H | CC(C)c1n[c]n(C(=O)C(O)C(Br)c2ccc3scnc3c2)n1 + [H] | 499.0 |
| C-H | CC(C)c1ncn(C(=O)C(O)C(Br)c2[c]c3ncsc3cc2)n1 + [H] | 482.0 |
| C-H | CC(C)c1ncn(C(=O)C(O)C(Br)c2c[c]c3scnc3c2)n1 + [H] | 476.1 |
| C-C | C[CH]C + O=C(C(O)C(Br)c1ccc2scnc2c1)n1cn[c]n1 | 475.7 |
| C-H | CC(C)c1ncn(C(=O)C(O)C(Br)c2[c]cc3scnc3c2)n1 + [H] | 475.0 |
| O-H | CC(C)c1ncn(C(=O)C([O])C(Br)c2ccc3scnc3c2)n1 + [H] | 466.7 |
| C-H | CC(C)c1ncn(C(=O)C(O)C(Br)c2ccc3s[c]nc3c2)n1 + [H] | 463.7 |
| C-C | CC(C)c1ncn(C(=O)C(O)[CH]Br)n1 + [c]1ccc2scnc2c1 | 433.0 |
| C-H | [CH2]C(C)c1ncn(C(=O)C(O)C(Br)c2ccc3scnc3c2)n1 + [H] | 428.9 |
| C-N | CC(C)C1=N[N]C=N1 + O=[C]C(O)C(Br)c1ccc2scnc2c1 | 406.2 |
| C-H | CC(C)c1ncn(C(=O)C(O)[C](Br)c2ccc3scnc3c2)n1 + [H] | 371.4 |
| C-O | CC(C)c1ncn(C(=O)[CH]C(Br)c2ccc3scnc3c2)n1 + [OH] | 367.7 |
| C-H | C[C](C)c1ncn(C(=O)C(O)C(Br)c2ccc3scnc3c2)n1 + [H] | 359.3 |
| C-H | CC(C)c1ncn(C(=O)[C](O)C(Br)c2ccc3scnc3c2)n1 + [H] | 335.6 |
| C-C | [CH3] + C[CH]c1ncn(C(=O)C(O)C(Br)c2ccc3scnc3c2)n1 | 328.4 |
| C-C | CC(C)c1ncn(C(=O)[CH]O)n1 + Br[CH]c1ccc2scnc2c1 | 252.0 |
| C-Br | CC(C)c1ncn(C(=O)C(O)[CH]c2ccc3scnc3c2)n1 + [Br] | 246.9 |

## CC(C)c1ncn[nH]1

| bond | radicals formed | enthalpy of homolysis (kJ/mol) |
| --- | --- | --- |
| C-H | CC(C)c1n[c]n[nH]1 + [H] | 495.2 |
| C-C | C[CH]C + [c]1ncn[nH]1 | 459.9 |
| N-H | CC(C)C1=NC=N[N]1 + [H] | 443.9 |
| C-H | [CH2]C(C)c1ncn[nH]1 + [H] | 426.4 |
| C-H | C[C](C)c1ncn[nH]1 + [H] | 363.4 |
| C-C | [CH3] + C[CH]c1ncn[nH]1 | 327.7 |

## CC(C)c1ncnnc1C(F)F

| bond | radicals formed | enthalpy of homolysis (kJ/mol) |
| --- | --- | --- |
| C-H | CC(C)c1n[c]nnc1C(F)F + [H] | 461.3 |
| C-F | CC(C)c1ncnnc1[CH]F + [F] | 458.4 |
| C-H | [CH2]C(C)c1ncnnc1C(F)F + [H] | 428.6 |
| C-C | CC(C)c1[c]nncn1 + F[CH]F | 420.3 |
| C-C | C[CH]C + FC(F)c1[c]ncnn1 | 413.6 |
| C-H | CC(C)c1ncnnc1[C](F)F + [H] | 408.7 |
| C-H | C[C](C)c1ncnnc1C(F)F + [H] | 372.7 |
| C-C | [CH3] + C[CH]c1ncnnc1C(F)F | 319.9 |

## CC(C)c1ncno1

| bond | radicals formed | enthalpy of homolysis (kJ/mol) |
| --- | --- | --- |
| C-H | CC(C)c1n[c]no1 + [H] | 495.5 |
| C-C | C[CH]C + [c]1ncno1 | 470.0 |
| C-H | [CH2]C(C)c1ncno1 + [H] | 429.7 |
| C-H | C[C](C)c1ncno1 + [H] | 359.4 |
| C-C | [CH3] + C[CH]c1ncno1 | 328.2 |

## CC(C)c1ncns1

| bond | radicals formed | enthalpy of homolysis (kJ/mol) |
| --- | --- | --- |
| C-H | CC(C)c1n[c]ns1 + [H] | 473.5 |
| C-C | C[CH]C + [c]1ncns1 | 437.8 |
| C-H | [CH2]C(C)c1ncns1 + [H] | 426.7 |
| C-H | C[C](C)c1ncns1 + [H] | 351.3 |
| C-C | [CH3] + C[CH]c1ncns1 | 321.0 |